# Computed bond strengths (gas phase, 298.15 K, some bonds left out, machine-learned potential, ±1.8 kJ/mol)

## CC(=O)NN(C(=O)O)C1CCC1

bond: radicals formed | bond dissociation enthalpy (kJ/mol)
C-C: [CH3] + O=[C]NN(C(=O)O)C1CCC1 | 375.7
C-N: C[C]=O + [NH]N(C(=O)O)C1CCC1 | 316.5
N-N: CC([NH])=O + O=C(O)[N]C1CCC1 | 326.7
C-N: CC(=O)N[N]C1CCC1 + O=[C]O | 329.5
C-O: CC(=O)NN([C]=O)C1CCC1 + [OH] | 453.2
C-N: CC(=O)N[N]C(=O)O + [CH]1CCC1 | 300.0
C-H: [CH2]C(=O)NN(C(=O)O)C1CCC1 + [H] | 413.3
N-H: CC(=O)[N]N(C(=O)O)C1CCC1 + [H] | 381.2
O-H: CC(=O)NN(C([O])=O)C1CCC1 + [H] | 455.0
C-H: CC(=O)NN([C]1CCC1)C(=O)O + [H] | 402.4
C-H: CC(=O)NN(C(=O)O)C1[CH]CC1 + [H] | 423.3
C-H: CC(=O)NN(C(=O)O)C1C[CH]C1 + [H] | 421.9

## N#CCNCO

C-C: [C]#N + [CH2]NCO | 464.7
C-N: [CH2]C#N + [NH]CO | 314.9
C-N: N#CC[NH] + [CH2]O | 363.7
C-O: [CH2]NCC#N + [OH] | 388.3
C-H: N#C[CH]NCO + [H] | 352.8
N-H: N#CC[N]CO + [H] | 414.5
C-H: N#CCN[CH]O + [H] | 396.9
O-H: N#CCNC[O] + [H] | 444.0

## CCOC1(F)CC1

C-C: [CH3] + [CH2]OC1(F)CC1 | 375.4
C-O: CC[O] + F[C]1CC1 | 421.0
C-F: CCO[C]1CC1 + [F] | 508.9
C-H: C[CH]OC1(F)CC1 + [H] | 405.8
C-H: CCOC1(F)[CH]C1 + [H] | 458.8